Heats of reaction (computed, gas phase, 298.15 K, from a machine-learned potential, ±0.8 kcal/mol)

reaction: type | heat of reaction (kcal/mol) | Gibbs energy of reaction (kcal/mol) | log10 K
CC(=O)NCOC(=O)C(N)N(C)C + water, O → acetic acid, CC(=O)O + CN(C)C(N)C(=O)OCN: hydrolysis of the C(=O)-N bond | 3.4 | 1.8 | -1.3
CC(=O)NCOC(=O)C(N)N(C)C + chlorine, ClCl → CC(=O)NC(Cl)OC(=O)C(N)N(C)C + hydrogen chloride, Cl: chlorination of a saturated carbon | -25.2 | -25.0 | 18.3
CC(=O)NCOC(=O)C(N)N(C)C + chlorine, ClCl → CC(=O)NCOC(=O)C(N)(Cl)N(C)C + hydrogen chloride, Cl: chlorination of a saturated carbon | -29.9 | -29.3 | 21.5
CC(=O)NCOC(=O)C(N)N(C)C + methane, C → CC(=O)NCOC=O + CC(N)N(C)C: exchange of groups with methane | 8.9 | 6.0 | -4.4
CC(=O)NCOC(=O)C(N)N(C)C + methane, C → ethane, CC + CN(C)C(N)C(=O)OCNC=O: exchange of groups with methane | 11.3 | 10.8 | -7.9
CC(=O)NCOC(=O)C(N)N(C)C + water, O → CC(=O)NCO + CN(C)C(N)C(=O)O: hydrolysis of the C(=O)-O bond | 3.6 | 1.6 | -1.2
CC(=O)NCOC(=O)C(N)O + water, O → CC(=O)NCO + NC(O)C(=O)O: hydrolysis of the C(=O)-O bond | 0.6 | -0.4 | 0.3
CC(=O)NCOC(=O)C(N)O → CC(=O)NCOC(=O)C(N)=O + hydrogen, [H][H]: loss of hydrogen from the alcohol | 4.5 | -4.2 | 3.1
CC(=O)NCOC(=O)C(N)O + water, O → acetic acid, CC(=O)O + NCOC(=O)C(N)O: hydrolysis of the C(=O)-N bond | 2.6 | 0.9 | -0.7
CC(=O)NCOC(=O)C(N)O + chlorine, ClCl → CC(=O)NC(Cl)OC(=O)C(N)O + hydrogen chloride, Cl: chlorination of a saturated carbon | -26.9 | -26.7 | 19.6
CC(=O)NCOC(=O)C(N)O + methane, C → ethane, CC + NC(O)C(=O)OCNC=O: exchange of groups with methane | 11.1 | 10.4 | -7.6
CC(=O)NCOC(=O)C(N)O + chlorine, ClCl → NC(O)C(=O)OCNC(=O)CCl + hydrogen chloride, Cl: chlorination of a saturated carbon | -26.9 | -25.6 | 18.8
CC(=O)NCOC(=O)C(N)O + methane, C → CC(=O)NCOC(C)=O + NCO: exchange of groups with methane | 2.7 | -0.3 | 0.2
CC(=O)NCOC(=O)C(N)OC(C)=O + water, O → CC(=O)NCO + CC(=O)OC(N)C(=O)O: hydrolysis of the C(=O)-O bond | 2.8 | 1.7 | -1.3
CC(=O)NCOC(=O)C(N)OC(C)=O + methane, C → ethane, CC + CC(=O)OC(N)C(=O)OCNC=O: exchange of groups with methane | 10.0 | 9.7 | -7.1
CC(=O)NCOC(=O)C(N)OC(C)=O + chlorine, ClCl → CC(=O)NC(Cl)OC(=O)C(N)OC(C)=O + hydrogen chloride, Cl: chlorination of a saturated carbon | -25.6 | -25.2 | 18.5
CC(=O)NCOC(=O)C(N)OC(C)=O + methane, C → ethane, CC + CC(=O)NCOC(=O)C(N)OC=O: exchange of groups with methane | 9.5 | 9.9 | -7.3
CC(=O)NCOC(=O)C(N)OC(C)=O + chlorine, ClCl → CC(=O)OC(N)C(=O)OCNC(=O)CCl + hydrogen chloride, Cl: chlorination of a saturated carbon | -25.4 | -24.0 | 17.6
CC(=O)NCOC(=O)C(N)OC(C)=O + water, O → acetic acid, CC(=O)O + CC(=O)OC(N)C(=O)OCN: hydrolysis of the C(=O)-N bond | 3.7 | 1.7 | -1.3
CC(=O)NCOC(=O)C(N)OC(C)=O + water, O → CC(=O)NCOC(=O)C(N)O + acetic acid, CC(=O)O: hydrolysis of the C(=O)-O bond | 2.1 | 0.2 | -0.2
CC(=O)NCOC(=O)C(N)S(C)(=O)=O + water, O → acetic acid, CC(=O)O + CS(=O)(=O)C(N)C(=O)OCN: hydrolysis of the C(=O)-N bond | 0.7 | -1.7 | 1.3
CC(=O)NCOC(=O)C(N)S(C)(=O)=O + chlorine, ClCl → CC(=O)NC(Cl)OC(=O)C(N)S(C)(=O)=O + hydrogen chloride, Cl: chlorination of a saturated carbon | -26.0 | -26.5 | 19.4
CC(=O)NCOC(=O)C(N)S(C)(=O)=O + chlorine, ClCl → CC(=O)NCOC(=O)C(N)(Cl)S(C)(=O)=O + hydrogen chloride, Cl: chlorination of a saturated carbon | -30.7 | -29.8 | 21.8
CC(=O)NCOC(=O)C(N)S(C)(=O)=O + water, O → CC(=O)NCO + CS(=O)(=O)C(N)C(=O)O: hydrolysis of the C(=O)-O bond | 2.1 | -0.5 | 0.4
CC(=O)NCOC(=O)C(N)S(C)(=O)=O + methane, C → CC(=O)NCOC(C)=O + CS(=O)(=O)CN: exchange of groups with methane | 0.0 | -4.7 | 3.4